**Bond strengths of C=CCC(=O)CCl, computed (isolated molecules, 298.15 K, ±0.4 kcal/mol)**

bond: radicals formed, bond dissociation enthalpy (kcal/mol)
- C-H: [CH]=CCC(=O)CCl + [H], 111.7
- C-H: C=[C]CC(=O)CCl + [H], 108.4
- C-C: [CH]=C + [CH2]C(=O)CCl, 93.6
- C-H: C=CCC(=O)[CH]Cl + [H], 89.6
- C-H: C=C[CH]C(=O)CCl + [H], 80.1
- C-C: C=CC[C]=O + [CH2]Cl, 79.5
- C-Cl: [CH2]C(=O)CC=C + [Cl], 75.9
- C-C: [CH2]C=C + O=[C]CCl, 68.8